Conformers, calculated (isolated molecules, atoms numbered as in the SMILES, hydrogens last, from a machine-learned potential, ±0.004 eV)

CS(=O)(=O)[C@@H]1CC[C@H]2CCCCC[C@@H]2N1

conformer: shape, energy above the lowest (eV)
- 1: C1-S2-C5-C6 60°; S2 on C5 equatorial; C9 on C8 equatorial; C13 on C14 equatorial, 0.000
- 2: C1-S2-C5-C6 -173°; S2 on C5 equatorial; C9 on C8 equatorial; C13 on C14 equatorial, 0.026
- 3: C1-S2-C5-C6 -173°; S2 on C5 equatorial; C9 on C8 equatorial; C13 on C14 equatorial, 0.063
- 4: C1-S2-C5-C6 -173°; S2 on C5 equatorial; C9 on C8 equatorial; C13 on C14 equatorial, 0.101
- 5: C1-S2-C5-C6 -75°; S2 on C5 equatorial; C9 on C8 equatorial; C13 on C14 equatorial, 0.130

CS(=O)(=O)[C@@H]1CC[C@H]2CCCCC[C@H]2N1

- 1: C1-S2-C5-C6 59°; S2 on C5 equatorial; C9 on C8 equatorial; C13 on C14 axial, 0.000
- 2: C1-S2-C5-C6 60°; S2 on C5 equatorial; C9 on C8 equatorial; C13 on C14 axial, 0.087
- 3: C1-S2-C5-C6 -68°, 0.096
- 4: C1-S2-C5-C6 -76°; S2 on C5 equatorial; C9 on C8 equatorial; C13 on C14 axial, 0.133
- 5: C1-S2-C5-C6 63°, 0.135

CS(=O)(=O)[C@@H]1CC[C@@H]2CCCN[C@@H]21

- 1: C1-S2-C5-C6 47°; C7 on C8 axial; C5 on C13 equatorial; hydrogen bond N12-H···O3 2.24 Å, 0.000
- 2: C1-S2-C5-C6 -60°; C7 on C8 axial; C5 on C13 equatorial; hydrogen bond N12-H···O3 2.29 Å, 0.021
- 3: C1-S2-C5-C6 174°; C7 on C8 axial; C5 on C13 equatorial; hydrogen bond N12-H···O4 2.23 Å, 0.024
- 4: C1-S2-C5-C6 -180°; hydrogen bond N12-H···O3 2.15 Å, 0.150
- 5: C1-S2-C5-C6 -69°; C7 on C8 axial; C5 on C13 equatorial, 0.161

CS(=O)(=O)[C@@H]1CC[C@@H]2CCCN[C@H]21

- 1: C1-S2-C5-C6 -69°; C7 on C8 equatorial; C5 on C13 equatorial, 0.000
- 2: C1-S2-C5-C6 56°; C7 on C8 equatorial; C5 on C13 equatorial, 0.055
- 3: C1-S2-C5-C6 178°; C7 on C8 equatorial; C5 on C13 equatorial, 0.108
- 4: C1-S2-C5-C6 88°; C7 on C8 equatorial; C5 on C13 equatorial, 0.221
- 5: C1-S2-C5-C6 -66°; C7 on C8 equatorial; C5 on C13 equatorial, 0.226

CS(=O)(=O)[C@@H]1CC[C@H]2CCCN[C@@H]21

- 1: C1-S2-C5-C6 -165°; C7 on C8 equatorial; C5 on C13 equatorial; hydrogen bond N12-H···O4 2.27 Å, 0.000
- 2: C1-S2-C5-C6 68°; C7 on C8 equatorial; C5 on C13 equatorial, 0.043
- 3: C1-S2-C5-C6 -180°; C7 on C8 equatorial; C5 on C13 equatorial, 0.127
- 4: C1-S2-C5-C6 -82°; C7 on C8 equatorial; C5 on C13 equatorial; hydrogen bond N12-H···O4 2.19 Å, 0.154
- 5: C1-S2-C5-C6 57°; C7 on C8 equatorial; C5 on C13 equatorial; hydrogen bond N12-H···O4 2.29 Å, 0.264

CS(=O)(=O)[C@@H]1CC[C@@H]2CCCO[C@@H]21

- 1: C1-S2-C5-C6 56°; C7 on C8 axial; C5 on C13 equatorial, 0.000
- 2: C1-S2-C5-C6 159°; C7 on C8 axial; C5 on C13 equatorial, 0.094
- 3: C1-S2-C5-C6 -78°; C7 on C8 axial; C5 on C13 equatorial, 0.122
- 4: C1-S2-C5-C6 53°, 0.134
- 5: C1-S2-C5-C6 -174°, 0.168